Calculated electron affinities of radicals (gas phase, 298.15 K, from a machine-learned potential, ±0.5 kcal/mol)

radical: anion, electron affinity (kcal/mol)
NC(=O)[C]1CC(=O)N1: NC(=O)[C-]1CC(=O)N1, 34.1
NC(=O)C1[CH]C(=O)N1: NC(=O)C1[CH-]C(=O)N1, 51.2
NC(=O)[C]1C(=O)NC1Cl: NC(=O)[C-]1C(=O)NC1Cl, 71.7
NC(=O)C1CC(=O)[N]1: NC(=O)C1CC(=O)[N-]1, 75.9
[NH]C(=O)C1CC(=O)N1: [NH-]C(=O)C1CC(=O)N1, 80.2
[NH]C(=O)C1C(=O)NC1Cl: [NH-]C(=O)C1C(=O)NC1Cl, 80.5
NC(=O)C1C(=O)[N]C1Cl: NC(=O)C1C(=O)[N-]C1Cl, 89.9